**Enthalpies of isomers (computed, isolated molecules, 298.15 K)**

C10H18N2 (±0.01 eV)

| isomer | relative enthalpy (eV) |
| --- | --- |
| C1CC[C@@]23NCNC[C@@H]2C[C@H]3C1 | 0.000 |
| C1CC[C@@]23NCNC[C@@H]2C[C@@H]3C1 | 0.292 |
| C1CC[C@@]23NCNC[C@H]2C[C@H]3C1 | 0.660 |
| C1CC[C@@]23NCNC[C@H]2C[C@@H]3C1 | 2.062 |

C6H15PSi (±0.016 eV)

| isomer | relative enthalpy (eV) |
| --- | --- |
| C=C[P@@H]C[Si](C)(C)C | 0.000 |
| C=CC[P@@H][Si](C)(C)C | 0.003 |
| C=CC[SiH2]CP(C)C | 0.620 |
| C=C(C)C[SiH2]P(C)C | 0.632 |

C8H14N2O2 (±0.02 eV)

| isomer | relative enthalpy (eV) |
| --- | --- |
| CC(=O)N[C@@H]1CC[C@H](C(N)=O)C1 | 0.000 |
| CC(=O)N[C@@H]1C[C@H](C(N)=O)[C@H]1C | 0.738 |
| CN(CC1CC1)C(=O)CC(N)=O | 1.421 |
| O/N=C/[C@@H]1NC[C@@H]2CCCO[C@@H]21 | 3.524 |

C6H5NO4 (±0.009 eV)

| isomer | relative enthalpy (eV) |
| --- | --- |
| C#C/C(O)=C/C(=O)C[N+](=O)[O-] | 0.000 |
| C#C/C(O)=C\C(=O)C[N+](=O)[O-] | 0.385 |

C8H14O2S (±0.009 eV)

| isomer | relative enthalpy (eV) |
| --- | --- |
| CO[C@@H]1CCC(=O)[C@@H](SC)C1 | 0.000 |
| CO[C@@H]1CCC(=O)[C@H](SC)C1 | 0.094 |

C5H9F3NOP (±0.02 eV)

| isomer | relative enthalpy (eV) |
| --- | --- |
| CP(C)C/N=C\OC(F)(F)F | 0.000 |
| CP(C)[C@@H]1N[C@H]1OC(F)(F)F | 0.627 |
| CP(C)[C@@H](CC(F)(F)F)N=O | 1.562 |
| CP(C)[C@@H]1C[N@@]1OC(F)(F)F | 2.002 |

C14H15Br (±0.03 eV)

| isomer | relative enthalpy (eV) |
| --- | --- |
| CC(C)(C)c1ccc2cccc(Br)c2c1 | 0.000 |
| CC(C)(C)c1cccc2ccc(Br)cc12 | 0.244 |

C12H11NS (±0.01 eV)

| isomer | relative enthalpy (eV) |
| --- | --- |
| C=CCS/C=C/c1ccc(C#N)cc1 | 0.000 |
| C=CCS/C=C\c1ccc(C#N)cc1 | 0.017 |